Calculated conformers (isolated molecules, atoms numbered as in the SMILES, hydrogens last, ±0.004 eV)

O=CC(=O)CCC(=O)c1ccccc1:

conformer: shape, ΔE (eV)
- 1: O1-C2-C3-O4 168°; C2-C3-C5-C6 -138°; C3-C5-C6-C7 60°; C5-C6-C7-O8 -6°; C6-C7-C9-C10 1°, 0.000
- 2: O1-C2-C3-O4 173°; C2-C3-C5-C6 -157°; C3-C5-C6-C7 65°; C5-C6-C7-O8 1°; C6-C7-C9-C10 -180°, 0.007
- 3: O1-C2-C3-O4 -152°; C2-C3-C5-C6 39°; C3-C5-C6-C7 46°; C5-C6-C7-O8 -15°; C6-C7-C9-C10 6°, 0.053
- 4: O1-C2-C3-O4 -180°; C2-C3-C5-C6 180°; C3-C5-C6-C7 -179°; C5-C6-C7-O8 1°; C6-C7-C9-C10 180°, 0.060

CP(C)/C=N/C(=O)CCF:

- 1: C1-P2-C4-N5 -132°; C4-N5-C6-O7 -43°; N5-C6-C8-C9 -178°; C6-C8-C9-F10 -179°, 0.000
- 2: C1-P2-C4-N5 30°; C4-N5-C6-O7 51°; N5-C6-C8-C9 157°; C6-C8-C9-F10 -69°, 0.001
- 3: C1-P2-C4-N5 24°; C4-N5-C6-O7 -45°; N5-C6-C8-C9 -155°; C6-C8-C9-F10 70°, 0.002
- 4: C1-P2-C4-N5 -30°; C4-N5-C6-O7 -47°; N5-C6-C8-C9 71°; C6-C8-C9-F10 -179°, 0.044

CSc1c(CNC#N)c(NN)c(C=O)c2c1N[C@H](Br)S2:

- 1: C1-S2-C3-C4 114°; C3-C4-C5-N6 -99°; C4-C5-N6-C7 70°; C4-C9-N10-N11 -63°; C9-N10-N11-H28 156°; hydrogen bond N10-H···O14 1.89 Å, 0.000
- 2: C1-S2-C3-C4 85°; C3-C4-C5-N6 -89°; C4-C5-N6-C7 160°; C4-C9-N10-N11 -58°; C9-N10-N11-H28 153°; hydrogen bond N10-H···O14 1.89 Å, 0.052
- 3: C1-S2-C3-C4 -99°; C3-C4-C5-N6 -94°; C4-C5-N6-C7 62°; C4-C9-N10-N11 -60°; C9-N10-N11-H28 156°; hydrogen bond N10-H···O14 1.88 Å, 0.060
- 4: C1-S2-C3-C4 107°; C3-C4-C5-N6 94°; C4-C5-N6-C7 -65°; C4-C9-N10-N11 61°; C9-N10-N11-H28 89°; hydrogen bond N10-H···O14 1.88 Å, 0.070
- 5: C1-S2-C3-C4 -102°; C3-C4-C5-N6 116°; C4-C5-N6-C7 -75°; C4-C9-N10-N11 -65°; C9-N10-N11-H28 -84°; hydrogen bond N10-H···O14 1.90 Å, 0.072

CC(=O)[C@](O)(C#N)CS(C)(=O)=O:

- 1: C1-C2-C4-O5 -172°; C2-C4-O5-H16 -13°; C2-C4-C8-S9 -60°; C4-C8-S9-C10 -79°; hydrogen bond O5-H···O3 1.92 Å, 0.000
- 2: C1-C2-C4-O5 35°; C2-C4-O5-H16 172°; C2-C4-C8-S9 179°; C4-C8-S9-C10 -87°; hydrogen bond O5-H···O11 1.88 Å, 0.017
- 3: C1-C2-C4-O5 27°; C2-C4-O5-H16 67°; C2-C4-C8-S9 -65°; C4-C8-S9-C10 107°; hydrogen bond O5-H···O12 1.94 Å, 0.053
- 4: C1-C2-C4-O5 47°; C2-C4-O5-H16 170°; C2-C4-C8-S9 178°; C4-C8-S9-C10 158°; hydrogen bond O5-H···O12 1.89 Å, 0.141

C[C@H](CCN)OC(=O)CCCl:

- 1: C1-C2-C3-C4 177°; C2-C3-C4-N5 -62°; C3-C4-N5-H20 81°; C1-C2-O6-C7 -138°; C2-O6-C7-O8 0°; hydrogen bond N5-H···O8 2.22 Å, 0.000
- 2: C1-C2-C3-C4 -178°; C2-C3-C4-N5 -58°; C3-C4-N5-H20 -164°; C1-C2-O6-C7 -95°; C2-O6-C7-O8 3°, 0.033
- 3: C1-C2-C3-C4 -178°; C2-C3-C4-N5 -58°; C3-C4-N5-H20 -164°; C1-C2-O6-C7 -86°; C2-O6-C7-O8 3°, 0.038
- 4: C1-C2-C3-C4 179°; C2-C3-C4-N5 -61°; C3-C4-N5-H20 76°; C1-C2-O6-C7 -84°; C2-O6-C7-O8 -1°, 0.064
- 5: C1-C2-C3-C4 176°; C2-C3-C4-N5 -179°; C3-C4-N5-H20 67°; C1-C2-O6-C7 -82°; C2-O6-C7-O8 -1°, 0.077

NC(=O)c1cccnc1C(=O)O:

- 1: H13-N1-C2-O3 6°; N1-C2-C4-C5 -164°; N8-C9-C10-O11 174°; C9-C10-O12-H18 2°; hydrogen bond N1-H···O11 1.72 Å; hydrogen bond O12-H···N8 1.81 Å, 0.000
- 2: H13-N1-C2-O3 3°; N1-C2-C4-C5 -150°; N8-C9-C10-O11 127°; C9-C10-O12-H18 177°; hydrogen bond N1-H···O11 1.88 Å, 0.197
- 3: H13-N1-C2-O3 -159°; N1-C2-C4-C5 72°; N8-C9-C10-O11 -149°; C9-C10-O12-H18 -179°, 0.282
- 4: H13-N1-C2-O3 10°; N1-C2-C4-C5 -44°; N8-C9-C10-O11 -52°; C9-C10-O12-H18 177°, 0.329
- 5: H13-N1-C2-O3 -167°; N1-C2-C4-C5 47°; N8-C9-C10-O11 -40°; C9-C10-O12-H18 14°; hydrogen bond O12-H···O3 1.72 Å, 0.360